A relaxed molecule, calculated positions (pm). Atoms in the order of the SMILES, hydrogens last

## CC[C@H]1N[C@H]1CC

{"atoms": ["C", "C", "C", "N", "C", "C", "C", "H", "H", "H", "H", "H", "H", "H", "H", "H", "H", "H", "H", "H"],
 "positions": [[263.4, -79.4, -109.4], [152.1, -79.8, -5.3], [91.1, 56.7, 8.9], [-9.6, 94.3, -92.2], [-49.1, 81.9, 49.3], [-148.7, -25.7, 81.9], [-290.9, 20.3, 52.3], [342.8, -10.2, -81.2], [307.6, -178.3, -120.9], [224.1, -48.1, -206.1], [75.1, -150.9, -34.5], [191.1, -112.0, 91.5], [161.9, 134.3, 36.5], [0.7, 191.8, -117.4], [-65.9, 175.2, 102.2], [-126.1, -114.6, 23.3], [-139.0, -52.7, 187.3], [-316.7, 107.7, 112.2], [-300.5, 47.4, -52.8], [-363.3, -57.9, 74.3]]}